Calculated reaction enthalpies from bond strengths (isolated molecules, 298.15 K, bond dissociation enthalpies in kcal/mol, from a machine-learned potential, ±0.5 kcal/mol)

C=CC=CC(=C)CO + OO -> C=CC=CC(=CO)CO + O: ΔH -68.8 kcal/mol
  broken: C-H in C=CC=CC(=C)CO 112.5, O-O in OO 50.1
  formed: C-O in C=CC=CC(=CO)CO 112.8, H-O in O 118.6

OB(O)CCC(Br)CCl + Cl -> OB(O)CCC(Br)C(Cl)Cl + [H][H]: ΔH 20.2 kcal/mol
  broken: C-H in OB(O)CCC(Br)CCl 96.3, Cl-H in Cl 103.0
  formed: C-Cl in OB(O)CCC(Br)C(Cl)Cl 75.0, H-H in [H][H] 104.1